Calculated bonds broken and formed (gas phase, 298.15 K, bond dissociation enthalpies in kcal/mol, ±0.6 kcal/mol)

O=C(O)N([SiH3])[N+](=O)[O-] + N (ammonia) -> N[N+](=O)[O-] + O=C(O)N[SiH3]; broken N-N in O=C(O)N([SiH3])[N+](=O)[O-] 48.8, N-H in N (ammonia) 107.2; formed N-N in N[N+](=O)[O-] 51.5, N-H in O=C(O)N[SiH3] 114.1; ΔH 156.0 - 165.6 = -9.6 kcal/mol

O=C(O)N(c1ccc(F)cc1)C(F)(F)F + ClCl (chlorine) -> Cl (hydrogen chloride) + O=C(O)N(c1ccc(F)c(Cl)c1)C(F)(F)F; broken H-C in O=C(O)N(c1ccc(F)cc1)C(F)(F)F 115.7, Cl-Cl in ClCl (chlorine) 57.8; formed H-Cl in Cl (hydrogen chloride) 103.0, C-Cl in O=C(O)N(c1ccc(F)c(Cl)c1)C(F)(F)F 96.4; ΔH 173.5 - 199.4 = -25.9 kcal/mol

O=C(O)N(c1ccc(F)cc1)C1CC1 + CCl (chloromethane) -> C (methane) + O=C(O)N(c1ccc(F)cc1Cl)C1CC1; broken H-C in O=C(O)N(c1ccc(F)cc1)C1CC1 113.3, C-Cl in CCl (chloromethane) 83.6; formed H-C in C (methane) 104.7, C-Cl in O=C(O)N(c1ccc(F)cc1Cl)C1CC1 96.0; ΔH 196.9 - 200.7 = -3.8 kcal/mol